Conformers of C[C@@H](c1ccccc1)C(F)(F)Cc1ocnc1C(=O)c1nnns1 (calculated, gas phase, atoms numbered as in the SMILES, hydrogens last, machine-learned potential, ±0.004 eV)

| conformer | shape | energy above the lowest (eV) |
| --- | --- | --- |
| 1 | C1-C2-C3-C4 73°; C1-C2-C9-F10 -51°; C2-C9-C12-C13 -51°; C9-C12-C13-O14 -64°; N16-C17-C18-O19 -154° | 0.000 |
| 2 | C1-C2-C3-C4 -118°; C1-C2-C9-F10 -51°; C2-C9-C12-C13 74°; C9-C12-C13-O14 63°; N16-C17-C18-O19 168° | 0.030 |
| 3 | C1-C2-C3-C4 -111°; C1-C2-C9-F10 -54°; C2-C9-C12-C13 70°; C9-C12-C13-O14 67°; N16-C17-C18-O19 -170° | 0.036 |
| 4 | C1-C2-C3-C4 -175°; C1-C2-C9-F10 39°; C2-C9-C12-C13 52°; C9-C12-C13-O14 63°; N16-C17-C18-O19 165° | 0.094 |
| 5 | C1-C2-C3-C4 8°; C1-C2-C9-F10 42°; C2-C9-C12-C13 56°; C9-C12-C13-O14 62°; N16-C17-C18-O19 152° | 0.095 |